Conformers (computed, isolated molecules, atoms numbered as in the SMILES, hydrogens last, machine-learned potential, ±0.4 kJ/mol):

CCO[C@@H]1CCC[C@@H](NC)N1:

conformer,shape,relative energy (kJ/mol)
1,C1-C2-O3-C4 172°; C2-O3-C4-C5 -175°; C7-C8-N9-C10 -174°; O3 on C4 axial; N9 on C8 equatorial,0.00
2,C1-C2-O3-C4 -169°; C2-O3-C4-C5 -72°; C7-C8-N9-C10 -173°; O3 on C4 axial; N9 on C8 equatorial,3.44
3,C1-C2-O3-C4 173°; C2-O3-C4-C5 -177°; C7-C8-N9-C10 48°; O3 on C4 axial; N9 on C8 equatorial,3.91
4,C1-C2-O3-C4 81°; C2-O3-C4-C5 -166°; C7-C8-N9-C10 48°; O3 on C4 axial; N9 on C8 equatorial,10.30
5,C1-C2-O3-C4 172°; C2-O3-C4-C5 -176°; C7-C8-N9-C10 -79°; O3 on C4 axial; N9 on C8 equatorial,13.51

CCO[C@@H]1CCC[C@H](NC)N1:

conformer,shape,relative energy (kJ/mol)
1,C1-C2-O3-C4 -179°; C2-O3-C4-C5 -167°; C7-C8-N9-C10 165°; O3 on C4 equatorial; N9 on C8 equatorial,0.00
2,C1-C2-O3-C4 86°; C2-O3-C4-C5 -165°; C7-C8-N9-C10 165°; O3 on C4 equatorial; N9 on C8 equatorial,3.87
3,C1-C2-O3-C4 -108°; C2-O3-C4-C5 -172°; C7-C8-N9-C10 167°; O3 on C4 equatorial; N9 on C8 equatorial,5.07
4,C1-C2-O3-C4 166°; C2-O3-C4-C5 57°; C7-C8-N9-C10 66°; O3 on C4 equatorial; N9 on C8 equatorial,6.91
5,C1-C2-O3-C4 -178°; C2-O3-C4-C5 -167°; C7-C8-N9-C10 -66°; O3 on C4 equatorial; N9 on C8 equatorial,7.20

CCO[C@@H]1CCC[C@@H](NCc2cccnc2)[C@H](NC)C1:

conformer,shape,relative energy (kJ/mol)
1,C1-C2-O3-C4 178°; C2-O3-C4-C5 -82°; C7-C8-N9-C10 -90°; C8-N9-C10-C11 80°; N9-C10-C11-C12 -127°; hydrogen bond N9-H···N18 2.08 Å,0.00
2,C1-C2-O3-C4 -170°; C2-O3-C4-C5 -66°; C7-C8-N9-C10 -72°; C8-N9-C10-C11 -171°; N9-C10-C11-C12 101°,1.03
3,C1-C2-O3-C4 -172°; C2-O3-C4-C5 -67°; C7-C8-N9-C10 -62°; C8-N9-C10-C11 -175°; N9-C10-C11-C12 53°,2.60
4,C1-C2-O3-C4 -170°; C2-O3-C4-C5 -67°; C7-C8-N9-C10 -63°; C8-N9-C10-C11 -175°; N9-C10-C11-C12 -138°,5.00
5,C1-C2-O3-C4 178°; C2-O3-C4-C5 -156°; C7-C8-N9-C10 94°; C8-N9-C10-C11 -73°; N9-C10-C11-C12 136°,7.90

CCO[C@@H]1CCC[C@@H](NO)[C@H]1O:

conformer,shape,relative energy (kJ/mol)
1,C1-C2-O3-C4 -85°; C2-O3-C4-C5 -86°; C7-C8-N9-O10 -76°; C8-N9-O10-H27 126°; C8-C11-O12-H29 170°; O3 on C4 equatorial; N9 on C8 axial; O12 on C11 equatorial; hydrogen bond O12-H···O3 2.25 Å,0.00
2,C1-C2-O3-C4 178°; C2-O3-C4-C5 -81°; C7-C8-N9-O10 73°; C8-N9-O10-H27 -118°; C8-C11-O12-H29 -41°; O3 on C4 axial; N9 on C8 equatorial; O12 on C11 axial; hydrogen bond O12-H···O10 1.92 Å,4.69
3,C1-C2-O3-C4 84°; C2-O3-C4-C5 -149°; C7-C8-N9-O10 -160°; C8-N9-O10-H27 -127°; C8-C11-O12-H29 -36°; O3 on C4 axial; N9 on C8 equatorial; O12 on C11 axial,5.10
4,C1-C2-O3-C4 172°; C2-O3-C4-C5 50°; C7-C8-N9-O10 -76°; C8-N9-O10-H27 127°; C8-C11-O12-H29 157°; O3 on C4 equatorial; N9 on C8 axial; O12 on C11 equatorial; hydrogen bond O12-H···O3 2.19 Å,5.98
5,C1-C2-O3-C4 82°; C2-O3-C4-C5 -148°; C7-C8-N9-O10 74°; C8-N9-O10-H27 -118°; C8-C11-O12-H29 -41°; O3 on C4 axial; N9 on C8 equatorial; O12 on C11 axial; hydrogen bond O12-H···O10 1.92 Å,9.92

CCO[C@@H]1CCC[C@H](NO)[C@H]1O:

conformer,shape,relative energy (kJ/mol)
1,C1-C2-O3-C4 -177°; C2-O3-C4-C5 -77°; C7-C8-N9-O10 -68°; C8-N9-O10-H27 126°; C8-C11-O12-H29 174°; O3 on C4 equatorial; N9 on C8 equatorial; O12 on C11 equatorial,0.00
2,C1-C2-O3-C4 -85°; C2-O3-C4-C5 -86°; C7-C8-N9-O10 -68°; C8-N9-O10-H27 125°; C8-C11-O12-H29 175°; O3 on C4 equatorial; N9 on C8 equatorial; O12 on C11 equatorial,4.14
3,C1-C2-O3-C4 -175°; C2-O3-C4-C5 -76°; C7-C8-N9-O10 156°; C8-N9-O10-H27 75°; C8-C11-O12-H29 172°; O3 on C4 equatorial; N9 on C8 equatorial; O12 on C11 equatorial; hydrogen bond O10-H···O12 2.09 Å; hydrogen bond O12-H···O3 2.23 Å,5.80
4,C1-C2-O3-C4 69°; C2-O3-C4-C5 -107°; C7-C8-N9-O10 156°; C8-N9-O10-H27 76°; C8-C11-O12-H29 176°; O3 on C4 equatorial; N9 on C8 equatorial; O12 on C11 equatorial; hydrogen bond O10-H···O12 2.09 Å,12.39
5,C1-C2-O3-C4 177°; C2-O3-C4-C5 -90°; C7-C8-N9-O10 61°; C8-N9-O10-H27 123°; C8-C11-O12-H29 -42°; O3 on C4 equatorial; N9 on C8 equatorial; O12 on C11 equatorial,13.80

CCO[C@@H]1CCC[C@@H](Nc2c[nH]nc2CCO)C[C@@H]1C:

conformer,shape,relative energy (kJ/mol)
1,C1-C2-O3-C4 -172°; C2-O3-C4-C5 -67°; C7-C8-N9-C10 -178°; C8-N9-C10-C11 32°; N13-C14-C15-C16 7°; hydrogen bond O17-H···N13 2.11 Å,0.00
2,C1-C2-O3-C4 -172°; C2-O3-C4-C5 -69°; C7-C8-N9-C10 53°; C8-N9-C10-C11 20°; N13-C14-C15-C16 -13°; hydrogen bond O17-H···N13 2.09 Å,3.65
3,C1-C2-O3-C4 179°; C2-O3-C4-C5 -152°; C7-C8-N9-C10 -77°; C8-N9-C10-C11 96°; N13-C14-C15-C16 92°,6.99
4,C1-C2-O3-C4 -179°; C2-O3-C4-C5 -84°; C7-C8-N9-C10 -70°; C8-N9-C10-C11 94°; N13-C14-C15-C16 -143°; hydrogen bond O17-H···O3 2.15 Å,7.29
5,C1-C2-O3-C4 -173°; C2-O3-C4-C5 -67°; C7-C8-N9-C10 -80°; C8-N9-C10-C11 9°; N13-C14-C15-C16 107°,9.64